Computed vibrations (gas phase, harmonic)

**COC(=O)CCCl, C4H7ClO2**

Frequencies (harmonic, cm-1): 50, 76, 131, 152, 181, 272, 315, 435, 591, 689, 787, 789, 919, 1024, 1031, 1103, 1171, 1186, 1211, 1229, 1305, 1310, 1402, 1473, 1482, 1498, 1503, 1509, 1792, 3068, 3072, 3113, 3116, 3151, 3176, 3184
Zero-point energy: 69.3 kcal/mol
Entropy at 298.15 K (vibrations below 60 cm^-1 counted as 60): 380.1 J/(mol K)
Rotational constants (GHz): 8.538, 0.806, 0.747

**COC(=O)CF, C3H5FO2**

Frequencies (harmonic, cm-1): 74, 140, 162, 212, 332, 446, 584, 703, 912, 1025, 1048, 1146, 1187, 1220, 1257, 1277, 1432, 1483, 1493, 1498, 1509, 1836, 3069, 3071, 3125, 3153, 3186
Zero-point energy: 52.3 kcal/mol
Entropy at 298.15 K (vibrations below 60 cm^-1 counted as 60): 338.1 J/(mol K)
Rotational constants (GHz): 10.095, 2.148, 1.812

**COC(=O)Cc1ccc(Cl)cc1, C9H9ClO2**

Frequencies (harmonic, cm-1): 10, 30, 54, 121, 153, 191, 221, 290, 319, 354, 395, 414, 431, 506, 608, 642, 676, 713, 781, 826, 841, 862, 890, 960, 966, 982, 1037, 1056, 1120, 1121, 1162, 1186, 1198, 1220, 1225, 1295, 1311, 1331, 1350, 1440, 1477, 1485, 1496, 1508, 1531, 1623, 1646, 1796, 3067, 3083, 3144, 3150, 3182, 3185, 3187, 3212, 3214
Zero-point energy: 101.9 kcal/mol
Entropy at 298.15 K (vibrations below 60 cm^-1 counted as 60): 447.9 J/(mol K)
Rotational constants (GHz): 2.008, 0.354, 0.341

**COCC(=O)CF, C4H7FO2**

Frequencies (harmonic, cm-1): 65, 81, 137, 169, 209, 300, 415, 451, 497, 604, 824, 851, 977, 1078, 1088, 1162, 1183, 1207, 1245, 1263, 1321, 1384, 1408, 1453, 1483, 1484, 1499, 1522, 1795, 2988, 3008, 3072, 3086, 3092, 3132, 3153
Zero-point energy: 69.6 kcal/mol
Entropy at 298.15 K (vibrations below 60 cm^-1 counted as 60): 369.8 J/(mol K)
Rotational constants (GHz): 5.047, 1.586, 1.315

**COCC(=O)C[SiH3], C4H10O2Si**

Frequencies (harmonic, cm-1): 47, 61, 96, 100, 153, 208, 234, 362, 471, 504, 530, 561, 614, 737, 837, 880, 941, 964, 971, 1008, 1020, 1105, 1166, 1169, 1190, 1240, 1259, 1283, 1394, 1440, 1475, 1495, 1502, 1518, 1762, 2259, 2264, 2268, 2987, 3002, 3041, 3062, 3072, 3143, 3147
Zero-point energy: 83.7 kcal/mol
Entropy at 298.15 K (vibrations below 60 cm^-1 counted as 60): 405.6 J/(mol K)
Rotational constants (GHz): 2.643, 1.457, 1.042

**COCC(=O)S(C)(=O)=O, C4H8O4S**

Frequencies (harmonic, cm-1): 35, 52, 126, 137, 169, 189, 193, 257, 294, 330, 364, 418, 495, 529, 545, 751, 800, 953, 970, 974, 1008, 1031, 1175, 1182, 1189, 1242, 1318, 1350, 1370, 1397, 1451, 1457, 1460, 1488, 1502, 1518, 1804, 3000, 3017, 3069, 3091, 3095, 3158, 3176, 3192
Zero-point energy: 80.5 kcal/mol
Entropy at 298.15 K (vibrations below 60 cm^-1 counted as 60): 425.4 J/(mol K)
Rotational constants (GHz): 2.833, 0.847, 0.794